# Reaction energies (calculated, gas phase, 298.15 K, from a machine-learned potential, ±0.5 kcal/mol)

reaction                                   type           reaction enthalpy (kcal/mol)
CC1CCCC1(O)Br -> CC1=C(Br)CCC1 + water, O  loss of water  11.0